**Computed reaction enthalpies from bond strengths (gas phase, 298.15 K, bond dissociation enthalpies in kJ/mol, ±2 kJ/mol)**

CN=C(CB(O)O)OC + ammonia, N → methylamine, CN + CN=C(O)CB(O)O: ΔH -5 kJ/mol
  broken: C-O in CN=C(CB(O)O)OC 294, N-H in ammonia, N 449
  formed: C-N in methylamine, CN 352, O-H in CN=C(O)CB(O)O 396